Bond lengths and angles, calculated (isolated molecules, atoms numbered as in the SMILES, hydrogens last)

O=C(Cc1nc(OCn2cccn2)n[nH]1)c1ccc2c(c1)SC2:

bond,length (Å)
O1=C2,1.215
C2-C3,1.525
C3-C4,1.489
C4:N5,1.322
N5:C6,1.356
C6-O7,1.345
O7-C8,1.419
C8-N9,1.434
N9:C10,1.356
C10:C11,1.373
C11:C12,1.410
C12:N13,1.327
C6:N14,1.315
N14:N15,1.360
C2-C16,1.488
C16:C17,1.402
C17:C18,1.394
C18:C19,1.383
C19:C20,1.392
C20:C21,1.381
C20-S22,1.769
S22-C23,1.860
N15:C4,1.340
C21:C16,1.405
N13:N9,1.352
C23-C19,1.506
C3-H24,1.086
C3-H25,1.089
C8-H26,1.086
C8-H27,1.085
C10-H28,1.076
C11-H29,1.074
C12-H30,1.077
N15-H31,1.005
C17-H32,1.080
C18-H33,1.081
C21-H34,1.081
C23-H35,1.087
C23-H36,1.087

angle,value (degrees)
O1-C2-C3,119.1
O1-C2-C16,122.1
C3-C2-C16,118.8
C2-C3-C4,110.2
C3-C4-N5,126.0
C3-C4-N15,124.2
N5-C4-N15,109.7
C4-N5-C6,102.3
N5-C6-O7,123.1
N5-C6-N14,116.3
O7-C6-N14,120.5
C6-O7-C8,114.3
O7-C8-N9,111.6
C8-N9-C10,127.0

O=C(Cc1nc2cnccc2o1)[C@@H]1CCCc2onnc2C1:

bond,length (Å)
O1=C2,1.207
C2-C3,1.536
C3-C4,1.480
C4:N5,1.288
N5:C6,1.398
C6:C7,1.390
C7:N8,1.331
N8:C9,1.344
C9:C10,1.392
C10:C11,1.380
C11:O12,1.363
C2-C13,1.517
C13-C14,1.542
C14-C15,1.529
C15-C16,1.527
C16-C17,1.486
C17:O18,1.337
O18:N19,1.426
N19:N20,1.255
N20:C21,1.379
C21-C22,1.488
O12:C4,1.376
C22-C13,1.525
C11:C6,1.387
C21:C17,1.357
C3-H23,1.089
C3-H24,1.088
C7-H25,1.082
C9-H26,1.081
C10-H27,1.079
C13-H28,1.096
C14-H29,1.090
C14-H30,1.094
C15-H31,1.092
C15-H32,1.091
C16-H33,1.093
C16-H34,1.089
C22-H35,1.089
C22-H36,1.091

angle,value (degrees)
O1-C2-C3,119.1
O1-C2-C13,122.9
C3-C2-C13,118.0
C2-C3-C4,114.1
C3-C4-N5,128.3
C3-C4-O12,115.9
N5-C4-O12,115.7
C4-N5-C6,103.9
N5-C6-C7,132.5
N5-C6-C11,108.8
C7-C6-C11,118.7
C6-C7-N8,120.6
C7-N8-C9,119.0
N8-C9-C10,125.3

O=C(Cc1ncc(F)nn1)c1ccc(/N=C/c2nnns2)cn1:

bond,length (Å)
O1=C2,1.211
C2-C3,1.516
C3-C4,1.492
C4:N5,1.349
N5:C6,1.313
C6:C7,1.397
C7-F8,1.325
C7:N9,1.301
N9:N10,1.340
C2-C11,1.498
C11:C12,1.392
C12:C13,1.385
C13:C14,1.394
C14-N15,1.405
N15=C16,1.275
C16-C17,1.458
C17:N18,1.312
N18:N19,1.354
N19:N20,1.280
N20:S21,1.676
C14:C22,1.397
C22:N23,1.328
N10:C4,1.326
N23:C11,1.338
S21:C17,1.696
C3-H24,1.089
C3-H25,1.089
C6-H26,1.082
C12-H27,1.080
C13-H28,1.082
C16-H29,1.091
C22-H30,1.082

angle,value (degrees)
O1-C2-C3,122.6
O1-C2-C11,120.7
C3-C2-C11,116.8
C2-C3-C4,110.5
C3-C4-N5,117.2
C3-C4-N10,116.8
N5-C4-N10,126.0
C4-N5-C6,115.4
N5-C6-C7,118.9
C6-C7-F8,119.2
C6-C7-N9,123.9
F8-C7-N9,116.9
C7-N9-N10,117.3
N9-N10-C4,118.5

O=C(Cc1nccc([C@@H](O)c2ccccc2)n1)[C@@H]1CCCCCN1:

bond,length (Å)
O1=C2,1.210
C2-C3,1.525
C3-C4,1.499
C4:N5,1.329
N5:C6,1.341
C6:C7,1.381
C7:C8,1.392
C8-C9,1.517
C9-O10,1.402
C9-C11,1.517
C11:C12,1.391
C12:C13,1.392
C13:C14,1.389
C14:C15,1.393
C15:C16,1.389
C8:N17,1.327
C2-C18,1.520
C18-C19,1.536
C19-C20,1.526
C20-C21,1.530
C21-C22,1.530
C22-C23,1.530
C23-N24,1.454
N17:C4,1.342
N24-C18,1.447
C16:C11,1.394
C3-H25,1.088
C3-H26,1.089
C6-H27,1.082
C7-H28,1.080
C9-H29,1.093
O10-H30,0.968
C12-H31,1.083
C13-H32,1.081
C14-H33,1.081
C15-H34,1.081
C16-H35,1.082
C18-H36,1.101
C19-H37,1.092
C19-H38,1.092
C20-H39,1.092
C20-H40,1.095
C21-H41,1.091
C21-H42,1.092
C22-H43,1.092
C22-H44,1.093
C23-H45,1.091
C23-H46,1.100
N24-H47,1.012

angle,value (degrees)
O1-C2-C3,120.2
O1-C2-C18,121.8
C3-C2-C18,118.0
C2-C3-C4,113.2
C3-C4-N5,118.6
C3-C4-N17,115.8
N5-C4-N17,125.6
C4-N5-C6,116.1
N5-C6-C7,122.8
C6-C7-C8,116.6
C7-C8-C9,122.8
C7-C8-N17,121.3
C9-C8-N17,115.8
C8-C9-O10,110.7

O=C(Cc1nccc2ccnc(B(O)O)c12)c1ccccc1:

bond,length (Å)
O1=C2,1.218
C2-C3,1.520
C3-C4,1.508
C4:N5,1.318
N5:C6,1.356
C6:C7,1.363
C7:C8,1.413
C8:C9,1.412
C9:C10,1.364
C10:N11,1.354
N11:C12,1.331
C12-B13,1.600
B13-O14,1.365
B13-O15,1.354
C12:C16,1.439
C2-C17,1.489
C17:C18,1.398
C18:C19,1.386
C19:C20,1.394
C20:C21,1.389
C21:C22,1.391
C16:C4,1.437
C22:C17,1.396
C16:C8,1.418
C3-H23,1.085
C3-H24,1.084
C6-H25,1.081
C7-H26,1.081
C9-H27,1.081
C10-H28,1.081
O14-H29,0.960
O15-H30,0.963
C18-H31,1.080
C19-H32,1.081
C20-H33,1.081
C21-H34,1.081
C22-H35,1.081

angle,value (degrees)
O1-C2-C3,119.9
O1-C2-C17,120.7
C3-C2-C17,119.3
C2-C3-C4,110.2
C3-C4-N5,114.2
C3-C4-C16,122.9
N5-C4-C16,122.8
C4-N5-C6,119.4
N5-C6-C7,123.2
C6-C7-C8,118.7
C7-C8-C9,121.5
C7-C8-C16,119.3
C9-C8-C16,119.1
C8-C9-C10,118.6

O=C(Cc1nccnn1)[C@@]12CNCO[C@@H]1CCCCO2:

bond,length (Å)
O1=C2,1.210
C2-C3,1.522
C3-C4,1.492
C4:N5,1.343
N5:C6,1.320
C6:C7,1.395
C7:N8,1.325
N8:N9,1.333
C2-C10,1.526
C10-C11,1.545
C11-N12,1.451
N12-C13,1.434
C13-O14,1.421
O14-C15,1.418
C15-C16,1.520
C16-C17,1.529
C17-C18,1.532
C18-C19,1.518
C19-O20,1.427
N9:C4,1.332
C15-C10,1.544
O20-C10,1.412
C3-H21,1.089
C3-H22,1.089
C6-H23,1.082
C7-H24,1.080
C11-H25,1.092
C11-H26,1.089
N12-H27,1.013
C13-H28,1.096
C13-H29,1.086
C15-H30,1.096
C16-H31,1.091
C16-H32,1.091
C17-H33,1.089
C17-H34,1.092
C18-H35,1.090
C18-H36,1.092
C19-H37,1.089
C19-H38,1.096

angle,value (degrees)
O1-C2-C3,121.8
O1-C2-C10,121.9
C3-C2-C10,116.2
C2-C3-C4,110.5
C3-C4-N5,117.0
C3-C4-N9,116.8
N5-C4-N9,126.2
C4-N5-C6,114.7
N5-C6-C7,120.8
C6-C7-N8,121.6
C7-N8-N9,118.1
N8-N9-C4,118.6
C2-C10-C11,106.6
C2-C10-C15,111.2